## Effects of one substituent (computed, gas phase, 298.15 K, from a machine-learned potential, ±0.6 kcal/mol)

### Bond dissociation enthalpy

substituent	molecule	product	bond dissociation enthalpy (kcal/mol)
isopropyl	CC(C)CNC(=O)NCC1CC1	CC(C)CN[C]=O + [NH]CC1CC1	93.5
hydroxymethyl	O=C(NCCO)NCC1CC1	O=[C]NCCO + [NH]CC1CC1	93.9
ethynyl	C#CCNC(=O)NCC1CC1	C#CCN[C]=O + [NH]CC1CC1	94.2
methylthio	CSCNC(=O)NCC1CC1	CSCN[C]=O + [NH]CC1CC1	94.3
acetyl	CC(=O)CNC(=O)NCC1CC1	CC(=O)CN[C]=O + [NH]CC1CC1	94.8
methoxy	COCNC(=O)NCC1CC1	COCN[C]=O + [NH]CC1CC1	94.9
formyl	O=CCNC(=O)NCC1CC1	O=[C]NCC=O + [NH]CC1CC1	95.1
trifluoromethyl	O=C(NCC1CC1)NCC(F)(F)F	O=[C]NCC(F)(F)F + [NH]CC1CC1	95.7
mercapto	O=C(NCS)NCC1CC1	O=[C]NCS + [NH]CC1CC1	95.9
acetamido	CC(=O)NCNC(=O)NCC1CC1	CC(=O)NCN[C]=O + [NH]CC1CC1	96.3
hydroxy	O=C(NCO)NCC1CC1	O=[C]NCO + [NH]CC1CC1	96.8
nitro	O=C(NCC1CC1)NC[N+](=O)[O-]	O=[C]NC[N+](=O)[O-] + [NH]CC1CC1	98.3

substituent	molecule	product	bond dissociation enthalpy (kcal/mol)
methyl	COC(C)NC(=O)c1ccccc1	COC(C)NC(=O)c1[c]cccc1 + [H]	110.6
isopropyl	COC(NC(=O)c1ccccc1)C(C)C	COC(NC(=O)c1[c]cccc1)C(C)C + [H]	110.6
cyclopropyl	COC(NC(=O)c1ccccc1)C1CC1	COC(NC(=O)c1[c]cccc1)C1CC1 + [H]	110.7
vinyl	C=CC(NC(=O)c1ccccc1)OC	C=CC(NC(=O)c1[c]cccc1)OC + [H]	110.8
methoxy	COC(NC(=O)c1ccccc1)OC	COC(NC(=O)c1[c]cccc1)OC + [H]	110.8
dimethylamino	COC(NC(=O)c1ccccc1)N(C)C	COC(NC(=O)c1[c]cccc1)N(C)C + [H]	110.9
fluoro	COC(F)NC(=O)c1ccccc1	COC(F)NC(=O)c1[c]cccc1 + [H]	110.9
methoxycarbonyl	COC(=O)C(NC(=O)c1ccccc1)OC	COC(=O)C(NC(=O)c1[c]cccc1)OC + [H]	111.0
acetyl	COC(NC(=O)c1ccccc1)C(C)=O	COC(NC(=O)c1[c]cccc1)C(C)=O + [H]	111.1
nitro	COC(NC(=O)c1ccccc1)[N+](=O)[O-]	COC(NC(=O)c1[c]cccc1)[N+](=O)[O-] + [H]	111.5
acetamido	COC(NC(C)=O)NC(=O)c1ccccc1	COC(NC(C)=O)NC(=O)c1[c]cccc1 + [H]	111.8
bromo	COC(Br)NC(=O)c1ccccc1	COC(Br)NC(=O)c1[c]cccc1 + [H]	113.0

### Proton affinity

substituent	molecule	product	proton affinity (kcal/mol)
cyano	N#CCOC(=O)c1cccc(C(F)(F)F)c1	N#CCOC(=[OH+])c1cccc(C(F)(F)F)c1	187.0
nitro	O=C(OC[N+](=O)[O-])c1cccc(C(F)(F)F)c1	O=[N+]([O-])COC(=[OH+])c1cccc(C(F)(F)F)c1	188.0
trifluoromethyl	O=C(OCC(F)(F)F)c1cccc(C(F)(F)F)c1	[OH+]=C(OCC(F)(F)F)c1cccc(C(F)(F)F)c1	188.9
chloro	O=C(OCCl)c1cccc(C(F)(F)F)c1	[OH+]=C(OCCl)c1cccc(C(F)(F)F)c1	192.4
ethynyl	C#CCOC(=O)c1cccc(C(F)(F)F)c1	C#CCOC(=[OH+])c1cccc(C(F)(F)F)c1	197.2
formyl	O=CCOC(=O)c1cccc(C(F)(F)F)c1	O=CCOC(=[OH+])c1cccc(C(F)(F)F)c1	198.0
ethyl	CCCOC(=O)c1cccc(C(F)(F)F)c1	CCCOC(=[OH+])c1cccc(C(F)(F)F)c1	199.4
vinyl	C=CCOC(=O)c1cccc(C(F)(F)F)c1	C=CCOC(=[OH+])c1cccc(C(F)(F)F)c1	200.0
cyclopropyl	O=C(OCC1CC1)c1cccc(C(F)(F)F)c1	[OH+]=C(OCC1CC1)c1cccc(C(F)(F)F)c1	200.2
acetyl	CC(=O)COC(=O)c1cccc(C(F)(F)F)c1	CC(=O)COC(=[OH+])c1cccc(C(F)(F)F)c1	203.6
methoxycarbonyl	COC(=O)COC(=O)c1cccc(C(F)(F)F)c1	COC(=O)COC(=[OH+])c1cccc(C(F)(F)F)c1	204.5
acetoxy	CC(=O)OCOC(=O)c1cccc(C(F)(F)F)c1	CC(=O)OCOC(=[OH+])c1cccc(C(F)(F)F)c1	205.6